Binding of pairs of molecules (computed, gas phase, best geometry found, against the relaxed molecules far apart, machine-learned potential, ±0.4 kJ/mol)

pair	energy gained on contact (kJ/mol)	closest contact
C#CCOC=C with hydrogen fluoride (F)	31.3	O···H 1.71 Å
CC(C)CC=S with formamide (NC=O)	30.1	H···O 2.44 Å
C=CCSC=C with ethanol (CCO)	21.9	S···H 2.49 Å

14
C#CCOC=C and F, energy gained on contact 31.3 kJ/mol
C -0.409 -0.861 -2.518
C 0.242 -0.523 -1.563
C 1.052 -0.129 -0.412
O 0.365 -0.278 0.826
C -0.615 0.632 1.113
C -1.041 1.622 0.337
H -0.988 -1.164 -3.355
H 1.923 -0.774 -0.334
H 1.389 0.904 -0.515
H -1.014 0.441 2.097
H -0.673 1.803 -0.660
H -1.815 2.267 0.720
F 0.895 -2.326 2.412
H 0.688 -1.612 1.851

22
CC(C)CC=S and NC=O, energy gained on contact 30.1 kJ/mol
C 0.979 1.546 -0.171
C 0.007 1.079 -1.247
C 0.729 0.234 -2.289
C -1.140 0.253 -0.638
C -1.976 1.056 0.293
S -2.237 0.759 1.864
H 1.787 2.127 -0.614
H 1.413 0.681 0.334
H 0.489 2.168 0.579
H -0.428 1.955 -1.740
H 0.049 -0.090 -3.078
H 1.155 -0.651 -1.816
H 1.539 0.798 -2.750
H -0.728 -0.622 -0.137
H -1.789 -0.086 -1.453
H -2.441 1.940 -0.144
N -0.069 -1.970 2.590
C 0.911 -2.393 1.768
O 1.175 -1.902 0.688
H -0.665 -1.196 2.327
H -0.230 -2.438 3.461
H 1.472 -3.248 2.173

23
C=CCSC=C and CCO, energy gained on contact 21.9 kJ/mol
C 1.244 0.589 3.197
C 0.025 0.909 2.762
C -0.624 0.260 1.588
S -0.906 1.434 0.224
C 0.753 1.806 -0.210
C 1.144 1.965 -1.475
H 1.685 1.086 4.049
H 1.825 -0.185 2.714
H -0.540 1.693 3.251
H -0.036 -0.581 1.222
H -1.622 -0.100 1.837
H 1.429 1.963 0.622
H 2.155 2.279 -1.692
H 0.475 1.790 -2.306
C -1.052 -2.405 -1.282
C -0.311 -1.416 -2.161
O -1.153 -0.375 -2.626
H -0.389 -3.209 -0.961
H -1.891 -2.838 -1.824
H -1.442 -1.910 -0.392
H 0.068 -1.914 -3.052
H 0.548 -1.000 -1.626
H -1.384 0.160 -1.858